# Reaction energies, calculated (gas phase, 298.15 K, ±0.5 to 1.3 kcal/mol)

reaction: type | reaction enthalpy (kcal/mol) | Gibbs energy of reaction (kcal/mol)
CC(=O)CC(CC(=O)C(=O)O)=NO + O (water) ⇌ CC(=O)CC(=O)CC(=O)C(=O)O + NO (hydroxylamine): reverse of the oxime formation | 11.3 | 10.0
CC(=O)CC(=O)CC(C)=O + O=CO (formic acid) ⇌ CC(=O)CC(=O)CC(=O)C(=O)O + C (methane): reverse of the exchange of groups with methane | -2.4 | 0.2
CC(=O)CC(O)(O)CC(=O)C(=O)O ⇌ CC(=O)CC(=O)CC(=O)C(=O)O + O (water): reverse of the hydration of the carbonyl group | 9.0 | -3.0
CN=C(C)CC(=O)CC(=O)C(=O)O + O (water) ⇌ CC(=O)CC(=O)CC(=O)C(=O)O + CN (methylamine): reverse of the imine formation with methylamine | 2.0 | 0.8
CC(=O)Oc1ccc(C(N)=O)o1 ⇌ CC(=O)Oc1ccc(C#N)o1 + O (water): reverse of the addition of water to the C≡N bond | 22.0 | 11.2
CC(=O)Oc1oc(C#N)cc1[N+](=O)[O-] + O (water) ⇌ CC(=O)Oc1ccc(C#N)o1 + O[N+](=O)[O-] (nitric acid): reverse of the nitration of the aromatic ring with nitric acid | 23.9 | 22.2
CC(=O)O (acetic acid) + N#Cc1ccc(O)o1 ⇌ CC(=O)Oc1ccc(C#N)o1 + O (water): reverse of the hydrolysis of the C(=O)-O bond | 3.4 | 4.9
CC(=O)Oc1cc([N+](=O)[O-])c(C#N)o1 + O (water) ⇌ CC(=O)Oc1ccc(C#N)o1 + O[N+](=O)[O-] (nitric acid): reverse of the nitration of the aromatic ring with nitric acid | 21.8 | 20.5
CNCNC1CC1Cl + Cl (hydrogen chloride) ⇌ CNCNC1CC1 + ClCl (chlorine): reverse of the chlorination of a saturated carbon | 28.3 | 28.2
CNCNC1(Cl)CC1 + Cl (hydrogen chloride) ⇌ CNCNC1CC1 + ClCl (chlorine): reverse of the chlorination of a saturated carbon | 33.9 | 33.1
CCCNCNC ⇌ CNCNC1CC1 + [H][H] (hydrogen): reverse of the opening of the three-membered ring with hydrogen | 34.9 | 27.5
CNCNC(C)C ⇌ CNCNC1CC1 + [H][H] (hydrogen): reverse of the opening of the three-membered ring with hydrogen | 37.0 | 29.4
CC(C)(C)CC(=O)C=CCC(=O)O + N (ammonia) ⇌ CC(C)(C)CC(=O)C=CCC(N)=O + O (water): reverse of the hydrolysis of the C(=O)-N bond | -2.8 | -2.1
CC(C)(C)C(Cl)C(=O)C=CCC(N)=O + Cl (hydrogen chloride) ⇌ CC(C)(C)CC(=O)C=CCC(N)=O + ClCl (chlorine): reverse of the chlorination of a saturated carbon | 25.8 | 26.1
C=CCC(N)=O + CC(=O)CC(C)(C)C ⇌ CC(C)(C)CC(=O)C=CCC(N)=O + C (methane): reverse of the exchange of groups with methane | -7.9 | -3.6
CC(C)(C)CC(=O)CC(Cl)CC(N)=O ⇌ CC(C)(C)CC(=O)C=CCC(N)=O + Cl (hydrogen chloride): reverse of the addition of hydrogen chloride to the C=C bond | 14.7 | 3.7
CC(Br)c1cnc(C(N)=O)nc1 ⇌ C=Cc1cnc(C(N)=O)nc1 + Br (hydrogen bromide): reverse of the addition of hydrogen bromide to the C=C bond | 15.6 | 4.7
C=Cc1cnc(C(=O)O)nc1 + N (ammonia) ⇌ C=Cc1cnc(C(N)=O)nc1 + O (water): reverse of the hydrolysis of the C(=O)-N bond | -3.7 | -4.2
CC(O)c1cnc(C(N)=O)nc1 ⇌ C=Cc1cnc(C(N)=O)nc1 + O (water): reverse of the addition of water to the C=C bond | 9.6 | -1.6
C=Cc1cnc(C)nc1 + NC=O (formamide) ⇌ C=Cc1cnc(C(N)=O)nc1 + C (methane): reverse of the exchange of groups with methane | -4.6 | -1.5
CC(=N)OCN + 2 O (water) ⇌ CC(=N)OC[N+](=O)[O-] + 3 [H][H] (hydrogen): reverse of the reduction of the nitro group with hydrogen | 110.7 | 107.1
CC(=N)OC(Cl)[N+](=O)[O-] + Cl (hydrogen chloride) ⇌ CC(=N)OC[N+](=O)[O-] + ClCl (chlorine): reverse of the chlorination of a saturated carbon | 23.9 | 23.3
CC(N)OC[N+](=O)[O-] ⇌ CC(=N)OC[N+](=O)[O-] + [H][H] (hydrogen): reverse of the hydrogenation of the C=N bond | 13.6 | 4.7
CC (ethane) + N=COC[N+](=O)[O-] ⇌ CC(=N)OC[N+](=O)[O-] + C (methane): reverse of the exchange of groups with methane | -13.7 | -12.5
CC(CCl)c1cncc(N)c1 + Cl (hydrogen chloride) ⇌ CC(C)c1cncc(N)c1 + ClCl (chlorine): reverse of the chlorination of a saturated carbon | 28.6 | 28.1
CC(C)(Cl)c1cncc(N)c1 + Cl (hydrogen chloride) ⇌ CC(C)c1cncc(N)c1 + ClCl (chlorine): reverse of the chlorination of a saturated carbon | 31.0 | 29.8
CC (ethane) + CCc1cncc(N)c1 ⇌ CC(C)c1cncc(N)c1 + C (methane): reverse of the exchange of groups with methane | -3.9 | -2.7
CC(C)c1cc(N)cnc1[N+](=O)[O-] + O (water) ⇌ CC(C)c1cncc(N)c1 + O[N+](=O)[O-] (nitric acid): reverse of the nitration of the aromatic ring with nitric acid | 28.4 | 26.9
CS(=O)(=O)Cc1cccc(B(O)O)c1Cl + Cl (hydrogen chloride) ⇌ CS(=O)(=O)Cc1cccc(B(O)O)c1 + ClCl (chlorine): reverse of the chlorination of the aromatic ring | 29.3 | 28.0
CS(=O)(=O)C(Cl)c1cccc(B(O)O)c1 + Cl (hydrogen chloride) ⇌ CS(=O)(=O)Cc1cccc(B(O)O)c1 + ClCl (chlorine): reverse of the chlorination of a saturated carbon | 24.0 | 23.3
CS(C)(=O)=O (dimethyl sulfone) + Cc1cccc(B(O)O)c1 ⇌ CS(=O)(=O)Cc1cccc(B(O)O)c1 + C (methane): reverse of the exchange of groups with methane | -4.3 | -1.5
CS(=O)(=O)Cc1ccc(Cl)c(B(O)O)c1 + Cl (hydrogen chloride) ⇌ CS(=O)(=O)Cc1cccc(B(O)O)c1 + ClCl (chlorine): reverse of the chlorination of the aromatic ring | 30.3 | 29.4
NNc1c(CC2(Br)CCNC2)ccc(Cl)c1F + Cl (hydrogen chloride) ⇌ NNc1c(F)cccc1CC1(Br)CCNC1 + ClCl (chlorine): reverse of the chlorination of the aromatic ring | 25.3 | 25.3
NNc1c(F)cccc1C=C1CCNC1 + Br (hydrogen bromide) ⇌ NNc1c(F)cccc1CC1(Br)CCNC1: reverse of the loss of hydrogen bromide | -15.6 | -4.2
NNc1c(F)cccc1CC1(N)CCNC1 + Br (hydrogen bromide) ⇌ NNc1c(F)cccc1CC1(Br)CCNC1 + N (ammonia): reverse of the exchange of bromine for amino | -3.5 | -4.9
CC1(Br)CCNC1 + Cc1cccc(F)c1NN ⇌ NNc1c(F)cccc1CC1(Br)CCNC1 + C (methane): reverse of the exchange of groups with methane | -1.7 | 1.5
CC(C)CNCCCO ⇌ CC(C)CN=CCCO + [H][H] (hydrogen): reverse of the hydrogenation of the C=N bond | 18.1 | 8.9
C=CC=NCC(C)C + O (water) ⇌ CC(C)CN=CCCO: reverse of the loss of water | -8.8 | 2.8
CCC (propane) + CCN=CCCO ⇌ CC(C)CN=CCCO + C (methane): reverse of the exchange of groups with methane | -4.9 | -2.9
C=NCC(C)C + CCCO (1-propanol) ⇌ CC(C)CN=CCCO + C (methane): reverse of the exchange of groups with methane | -12.0 | -9.1
C=CC(CC)SC=CC + CC (ethane) ⇌ C=CC(CC)SC=CCC + C (methane): reverse of the exchange of groups with methane | -2.4 | -1.1
CCC=CSC(CC)CCO ⇌ C=CC(CC)SC=CCC + O (water): reverse of the addition of water to the C=C bond | 8.2 | -3.9
C=CC(CCCl)SC=CCC + Cl (hydrogen chloride) ⇌ C=CC(CC)SC=CCC + ClCl (chlorine): reverse of the chlorination of a saturated carbon | 28.3 | 27.6
C=CC(CC)SC(Br)CCC ⇌ C=CC(CC)SC=CCC + Br (hydrogen bromide): reverse of the addition of hydrogen bromide to the C=C bond | 16.9 | 5.7
CC(C)C1CCC(Cl)(Sc2ccc3nccc(N(C)C)c3c2)OC1 + Cl (hydrogen chloride) ⇌ CC(C)C1CCC(Sc2ccc3nccc(N(C)C)c3c2)OC1 + ClCl (chlorine): reverse of the chlorination of a saturated carbon | 31.7 | 30.8
CC(C)C1CCC(Sc2cc(Cl)c3nccc(N(C)C)c3c2)OC1 + Cl (hydrogen chloride) ⇌ CC(C)C1CCC(Sc2ccc3nccc(N(C)C)c3c2)OC1 + ClCl (chlorine): reverse of the chlorination of the aromatic ring | 27.5 | 26.9
CC(C)C1CCC(Sc2cc([N+](=O)[O-])c3nccc(N(C)C)c3c2)OC1 + O (water) ⇌ CC(C)C1CCC(Sc2ccc3nccc(N(C)C)c3c2)OC1 + O[N+](=O)[O-] (nitric acid): reverse of the nitration of the aromatic ring with nitric acid | 24.7 | 22.7
CC(C)C1CCC(Sc2ccc3ncc([N+](=O)[O-])c(N(C)C)c3c2)OC1 + O (water) ⇌ CC(C)C1CCC(Sc2ccc3nccc(N(C)C)c3c2)OC1 + O[N+](=O)[O-] (nitric acid): reverse of the nitration of the aromatic ring with nitric acid | 21.2 | 20.3